Electron affinities of radicals (calculated, gas phase, 298.15 K, ±0.02 eV)

radical,anion,electron affinity (eV)
[C]#CCC(C)CC(F)(F)F,[C-]#CCC(C)CC(F)(F)F,3.187
[CH2]C(=O)OC1CC(=O)N(C(C)=O)C1,[CH2-]C(=O)OC1CC(=O)N(C(C)=O)C1,2.218
CC(=O)OC1[CH]C(=O)N(C(C)=O)C1,CC(=O)OC1[CH-]C(=O)N(C(C)=O)C1,2.704
[CH2]C(=O)N1CC(OC(C)=O)CC1=O,[CH2-]C(=O)N1CC(OC(C)=O)CC1=O,2.124
[C]#CC1CCCC(CO)O1,[C-]#CC1CCCC(CO)O1,3.313
C#CC1CCCC(C[O])O1,C#CC1CCCC(C[O-])O1,2.031
[CH2]C(=O)NC(C)(C)CCN,[CH2-]C(=O)NC(C)(C)CCN,1.647
CC(=O)[N]C(C)(C)CCN,CC(=O)[N-]C(C)(C)CCN,2.847